# Conformers (computed, isolated molecules, atoms numbered as in the SMILES, hydrogens last, ±0.1 kcal/mol)

## C=CC/C(C[C@@H]1CO1)=N/O

| conformer | shape | relative energy (kcal/mol) |
| --- | --- | --- |
| 1 | C1-C2-C3-C4 -115°; C2-C3-C4-C5 68°; C3-C4-C5-C6 91°; C4-C5-C6-C7 28°; C4-N9-O10-H21 -177° | 0.00 |
| 2 | C1-C2-C3-C4 120°; C2-C3-C4-C5 -64°; C3-C4-C5-C6 107°; C4-C5-C6-C7 -99°; C4-N9-O10-H21 -178° | 0.72 |
| 3 | C1-C2-C3-C4 -115°; C2-C3-C4-C5 68°; C3-C4-C5-C6 98°; C4-C5-C6-C7 -93°; C4-N9-O10-H21 -179° | 0.81 |
| 4 | C1-C2-C3-C4 117°; C2-C3-C4-C5 68°; C3-C4-C5-C6 92°; C4-C5-C6-C7 26°; C4-N9-O10-H21 -176° | 1.17 |
| 5 | C1-C2-C3-C4 15°; C2-C3-C4-C5 74°; C3-C4-C5-C6 8°; C4-C5-C6-C7 141°; C4-N9-O10-H21 178° | 1.20 |

## C=CC/C(C[C@@H]1CO1)=N\O

| conformer | shape | relative energy (kcal/mol) |
| --- | --- | --- |
| 1 | C1-C2-C3-C4 113°; C2-C3-C4-C5 -90°; C3-C4-C5-C6 -69°; C4-C5-C6-C7 149°; C4-N9-O10-H21 179° | 0.00 |
| 2 | C1-C2-C3-C4 -116°; C2-C3-C4-C5 91°; C3-C4-C5-C6 82°; C4-C5-C6-C7 36°; C4-N9-O10-H21 -180° | 0.55 |
| 3 | C1-C2-C3-C4 121°; C2-C3-C4-C5 -101°; C3-C4-C5-C6 67°; C4-C5-C6-C7 -94°; C4-N9-O10-H21 178° | 0.73 |
| 4 | C1-C2-C3-C4 107°; C2-C3-C4-C5 93°; C3-C4-C5-C6 -63°; C4-C5-C6-C7 147°; C4-N9-O10-H21 -178° | 0.83 |
| 5 | C1-C2-C3-C4 -114°; C2-C3-C4-C5 92°; C3-C4-C5-C6 73°; C4-C5-C6-C7 -95°; C4-N9-O10-H21 -180° | 0.95 |

## C=CC/C(CCC)=N/O

| conformer | shape | relative energy (kcal/mol) |
| --- | --- | --- |
| 1 | C1-C2-C3-C4 116°; C2-C3-C4-C5 -62°; C3-C4-C5-C6 102°; C4-C5-C6-C7 178°; C4-N8-O9-H22 -178° | 0.00 |
| 2 | C1-C2-C3-C4 -116°; C2-C3-C4-C5 70°; C3-C4-C5-C6 96°; C4-C5-C6-C7 -178°; C4-N8-O9-H22 -179° | 0.01 |
| 3 | C1-C2-C3-C4 115°; C2-C3-C4-C5 -69°; C3-C4-C5-C6 -78°; C4-C5-C6-C7 -64°; C4-N8-O9-H22 179° | 0.33 |
| 4 | C1-C2-C3-C4 116°; C2-C3-C4-C5 -69°; C3-C4-C5-C6 -105°; C4-C5-C6-C7 60°; C4-N8-O9-H22 179° | 0.39 |
| 5 | C1-C2-C3-C4 15°; C2-C3-C4-C5 75°; C3-C4-C5-C6 81°; C4-C5-C6-C7 65°; C4-N8-O9-H22 -179° | 0.98 |

## C=CC/C(CCO)=N/O

| conformer | shape | relative energy (kcal/mol) |
| --- | --- | --- |
| 1 | C1-C2-C3-C4 -115°; C2-C3-C4-C5 70°; C3-C4-C5-C6 93°; C4-C5-C6-O7 72°; C5-C6-O7-H19 -17°; hydrogen bond O7-H···O9 1.97 Å | 0.00 |
| 2 | C1-C2-C3-C4 118°; C2-C3-C4-C5 -61°; C3-C4-C5-C6 98°; C4-C5-C6-O7 73°; C5-C6-O7-H19 -21°; hydrogen bond O7-H···O9 1.93 Å | 0.22 |
| 3 | C1-C2-C3-C4 -115°; C2-C3-C4-C5 68°; C3-C4-C5-C6 99°; C4-C5-C6-O7 -63°; C5-C6-O7-H19 173° | 0.27 |
| 4 | C1-C2-C3-C4 15°; C2-C3-C4-C5 72°; C3-C4-C5-C6 94°; C4-C5-C6-O7 73°; C5-C6-O7-H19 -21°; hydrogen bond O7-H···O9 1.97 Å | 0.54 |

## C=CC/C(CCO)=N\O

| conformer | shape | relative energy (kcal/mol) |
| --- | --- | --- |
| 1 | C1-C2-C3-C4 -11°; C2-C3-C4-C5 -88°; C3-C4-C5-C6 170°; C4-C5-C6-O7 65°; C5-C6-O7-H19 -63°; hydrogen bond O7-H···N8 2.15 Å | 0.00 |
| 2 | C1-C2-C3-C4 117°; C2-C3-C4-C5 87°; C3-C4-C5-C6 -172°; C4-C5-C6-O7 -65°; C5-C6-O7-H19 64°; hydrogen bond O7-H···N8 2.15 Å | 0.58 |
| 3 | C1-C2-C3-C4 -114°; C2-C3-C4-C5 91°; C3-C4-C5-C6 88°; C4-C5-C6-O7 68°; C5-C6-O7-H19 -36° | 1.05 |

## C=CC/C(CO)=N/O

| conformer | shape | relative energy (kcal/mol) |
| --- | --- | --- |
| 1 | C1-C2-C3-C4 -114°; C2-C3-C4-C5 64°; C3-C4-C5-O6 119°; C4-C5-O6-H16 60°; C4-N7-O8-H17 180°; hydrogen bond O6-H···O8 2.08 Å | 0.00 |
| 2 | C1-C2-C3-C4 7°; C2-C3-C4-C5 66°; C3-C4-C5-O6 -122°; C4-C5-O6-H16 -60°; C4-N7-O8-H17 180°; hydrogen bond O6-H···O8 2.04 Å | 0.07 |
| 3 | C1-C2-C3-C4 -121°; C2-C3-C4-C5 68°; C3-C4-C5-O6 10°; C4-C5-O6-H16 -65°; C4-N7-O8-H17 178° | 0.11 |
| 4 | C1-C2-C3-C4 -117°; C2-C3-C4-C5 64°; C3-C4-C5-O6 -119°; C4-C5-O6-H16 -60°; C4-N7-O8-H17 180°; hydrogen bond O6-H···O8 2.07 Å | 0.21 |
| 5 | C1-C2-C3-C4 15°; C2-C3-C4-C5 67°; C3-C4-C5-O6 115°; C4-C5-O6-H16 60°; C4-N7-O8-H17 -180°; hydrogen bond O6-H···O8 2.10 Å | 0.37 |

17
C=CC/C(CO)=N/O conformer 1, 0.00 kcal/mol
C -1.845 -0.521 2.022
C -1.724 -0.118 0.759
C -0.901 -0.827 -0.278
C 0.267 0.013 -0.706
C 1.346 0.366 0.288
O 2.611 -0.136 -0.095
N 0.280 0.399 -1.924
O 1.421 1.197 -2.184
H -2.442 0.030 2.734
H -1.354 -1.419 2.374
H -2.225 0.787 0.434
H -0.527 -1.767 0.132
H -1.503 -1.049 -1.159
H 1.369 1.452 0.414
H 1.109 -0.080 1.251
H 2.808 0.259 -0.949
H 1.310 1.413 -3.112

17
C=CC/C(CO)=N/O conformer 2, 0.07 kcal/mol
C 1.332 -1.604 0.710
C 0.040 -1.764 0.988
C -1.035 -0.734 0.772
C -0.579 0.489 0.039
C -0.154 0.400 -1.407
O 1.167 0.856 -1.623
N -0.604 1.585 0.695
O -0.193 2.669 -0.119
H 1.719 -0.692 0.274
H 2.037 -2.398 0.907
H -0.300 -2.700 1.414
H -1.852 -1.191 0.205
H -1.455 -0.428 1.731
H -0.870 0.966 -2.011
H -0.178 -0.639 -1.727
H 1.183 1.773 -1.333
H -0.259 3.411 0.484

17
C=CC/C(CO)=N/O conformer 3, 0.11 kcal/mol
C 1.789 -0.645 -1.793
C 1.271 -0.915 -0.595
C -0.196 -1.102 -0.326
C -0.702 -0.106 0.676
C -0.779 1.360 0.328
O -0.546 1.624 -1.039
N -1.021 -0.561 1.827
O -1.443 0.489 2.669
H 1.156 -0.549 -2.666
H 2.854 -0.531 -1.933
H 1.928 -1.012 0.263
H -0.754 -0.998 -1.257
H -0.375 -2.096 0.083
H -0.092 1.914 0.975
H -1.780 1.722 0.555
H 0.362 1.387 -1.240
H -1.673 0.020 3.473

17
C=CC/C(CO)=N/O conformer 4, 0.21 kcal/mol
C -1.295 -2.428 -0.191
C -1.221 -1.173 -0.629
C 0.031 -0.544 -1.167
C 0.474 0.609 -0.312
C 0.891 0.370 1.117
O 0.078 1.059 2.045
N 0.457 1.764 -0.858
O 0.897 2.755 0.053
H -0.431 -3.080 -0.211
H -2.217 -2.837 0.194
H -2.098 -0.537 -0.592
H 0.826 -1.292 -1.197
H -0.128 -0.173 -2.180
H 1.943 0.652 1.223
H 0.792 -0.688 1.348
H 0.159 1.992 1.831
H 0.843 3.554 -0.475